**Conformers (computed, gas phase, atoms numbered as in the SMILES, hydrogens last, machine-learned potential, ±0.1 kcal/mol)**

CS(=O)(=O)c1nc(C=O)c[nH]1:

| conformer | shape | ΔE (kcal/mol) |
| --- | --- | --- |
| 1 | C1-S2-C5-N6 57°; N6-C7-C8-O9 -179° | 0.00 |
| 2 | C1-S2-C5-N6 0°; N6-C7-C8-O9 -180° | 1.51 |
| 3 | C1-S2-C5-N6 49°; N6-C7-C8-O9 -2° | 2.81 |

CS(=O)(=O)c1nc(CO)c[nH]1:

| conformer | shape | ΔE (kcal/mol) |
| --- | --- | --- |
| 1 | C1-S2-C5-N6 -58°; N6-C7-C8-O9 -61°; C7-C8-O9-H17 49° | 0.00 |
| 2 | C1-S2-C5-N6 57°; N6-C7-C8-O9 163°; C7-C8-O9-H17 -68° | 0.61 |

CS(=O)(=O)c1nc(O)c[nH]1:

| conformer | shape | ΔE (kcal/mol) |
| --- | --- | --- |
| 1 | C1-S2-C5-N6 -1°; N6-C7-O8-H14 0° | 0.00 |
| 2 | C1-S2-C5-N6 1°; N6-C7-O8-H14 -179° | 2.96 |

CS(=O)(=O)c1nc(S)c[nH]1:

| conformer | shape | ΔE (kcal/mol) |
| --- | --- | --- |
| 1 | C1-S2-C5-N6 57°; N6-C7-S8-H14 -34° | 0.00 |
| 2 | C1-S2-C5-N6 0°; N6-C7-S8-H14 0° | 1.80 |
| 3 | C1-S2-C5-N6 0°; N6-C7-S8-H14 178° | 2.35 |

CSc1c[nH]c(C)n1:

| conformer | shape | ΔE (kcal/mol) |
| --- | --- | --- |
| 1 | C1-S2-C3-C4 -130° | 0.00 |
| 2 | C1-S2-C3-C4 -127° | 0.01 |
| 3 | C1-S2-C3-C4 0° | 1.00 |

CSc1c[nH]c(CN)n1:

| conformer | shape | ΔE (kcal/mol) |
| --- | --- | --- |
| 1 | C1-S2-C3-C4 129°; N5-C6-C7-N8 27°; C6-C7-N8-H17 78° | 0.00 |
| 2 | C1-S2-C3-C4 -129°; N5-C6-C7-N8 26°; C6-C7-N8-H17 -165° | 0.06 |
| 3 | C1-S2-C3-C4 -1°; N5-C6-C7-N8 -26°; C6-C7-N8-H17 165° | 0.98 |